**Conformers (computed, gas phase, atoms numbered as in the SMILES, hydrogens last, from a machine-learned potential, ±0.1 kcal/mol)**

CCCOC(=N)CCO

{"conformer": "1", "shape": "C1-C2-C3-O4 180°; C2-C3-O4-C5 179°; C3-O4-C5-N6 1°; O4-C5-C7-C8 -170°; C5-C7-C8-O9 -63°; hydrogen bond O9-H···N6 2.08 Å", "delta_e_kcal_per_mol": 0.00}
{"conformer": "2", "shape": "C1-C2-C3-O4 61°; C2-C3-O4-C5 79°; C3-O4-C5-N6 4°; O4-C5-C7-C8 -170°; C5-C7-C8-O9 -64°; hydrogen bond O9-H···N6 2.08 Å", "delta_e_kcal_per_mol": 0.84}
{"conformer": "3", "shape": "C1-C2-C3-O4 -63°; C2-C3-O4-C5 -179°; C3-O4-C5-N6 0°; O4-C5-C7-C8 83°; C5-C7-C8-O9 64°", "delta_e_kcal_per_mol": 0.91}
{"conformer": "4", "shape": "C1-C2-C3-O4 -60°; C2-C3-O4-C5 -83°; C3-O4-C5-N6 0°; O4-C5-C7-C8 53°; C5-C7-C8-O9 -75°", "delta_e_kcal_per_mol": 1.14}
{"conformer": "5", "shape": "C1-C2-C3-O4 179°; C2-C3-O4-C5 -179°; C3-O4-C5-N6 -3°; O4-C5-C7-C8 158°; C5-C7-C8-O9 69°; hydrogen bond N6-H···O9 2.21 Å", "delta_e_kcal_per_mol": 2.01}

CC[C@@H](NC(C)=O)c1ccccc1

{"conformer": "1", "shape": "C1-C2-C3-N4 173°; C2-C3-N4-C5 -79°; C3-N4-C5-C6 -175°; C2-C3-C8-C9 -61°", "delta_e_kcal_per_mol": 0.00}
{"conformer": "2", "shape": "C1-C2-C3-N4 176°; C2-C3-N4-C5 -149°; C3-N4-C5-C6 -174°; C2-C3-C8-C9 135°", "delta_e_kcal_per_mol": 0.60}
{"conformer": "3", "shape": "C1-C2-C3-N4 65°; C2-C3-N4-C5 -142°; C3-N4-C5-C6 -173°; C2-C3-C8-C9 -31°", "delta_e_kcal_per_mol": 0.71}
{"conformer": "4", "shape": "C1-C2-C3-N4 63°; C2-C3-N4-C5 -106°; C3-N4-C5-C6 -175°; C2-C3-C8-C9 137°", "delta_e_kcal_per_mol": 0.76}
{"conformer": "5", "shape": "C1-C2-C3-N4 -62°; C2-C3-N4-C5 -78°; C3-N4-C5-C6 -173°; C2-C3-C8-C9 -83°", "delta_e_kcal_per_mol": 1.29}

NS(=O)(=O)c1ccc(Br)c(CCO)c1NO

{"conformer": "1", "shape": "H17-N1-S2-O3 -41°; N1-S2-C5-C6 -109°; C8-C10-C11-C12 82°; C10-C11-C12-O13 70°; C11-C12-O13-H25 -174°; hydrogen bond N1-H···O16 2.01 Å; hydrogen bond N15-H···O4 2.06 Å; hydrogen bond O16-H···O13 1.85 Å", "delta_e_kcal_per_mol": 0.00}
{"conformer": "2", "shape": "H17-N1-S2-O3 -29°; N1-S2-C5-C6 118°; C8-C10-C11-C12 89°; C10-C11-C12-O13 -180°; C11-C12-O13-H25 71°; hydrogen bond O16-H···O3 1.93 Å", "delta_e_kcal_per_mol": 4.66}
{"conformer": "3", "shape": "H17-N1-S2-O3 -168°; N1-S2-C5-C6 99°; C8-C10-C11-C12 92°; C10-C11-C12-O13 71°; C11-C12-O13-H25 -78°; hydrogen bond N1-H···O16 2.24 Å; hydrogen bond O16-H···O4 1.99 Å", "delta_e_kcal_per_mol": 5.35}
{"conformer": "4", "shape": "H17-N1-S2-O3 133°; N1-S2-C5-C6 -9°; C8-C10-C11-C12 91°; C10-C11-C12-O13 84°; C11-C12-O13-H25 -66°; hydrogen bond O13-H···O16 1.92 Å; hydrogen bond O16-H···O4 1.89 Å", "delta_e_kcal_per_mol": 6.05}
{"conformer": "5", "shape": "H17-N1-S2-O3 -13°; N1-S2-C5-C6 28°; C8-C10-C11-C12 89°; C10-C11-C12-O13 71°; C11-C12-O13-H25 -166°; hydrogen bond N15-H···O13 1.98 Å; hydrogen bond O16-H···O3 2.01 Å", "delta_e_kcal_per_mol": 6.88}

O=C(/C=C/c1ccc(Cl)cc1)OCC(F)F

{"conformer": "1", "shape": "O1-C2-C3-C4 0°; C3-C4-C5-C6 1°; O1-C2-O12-C13 -2°; C2-O12-C13-C14 79°; O12-C13-C14-F15 62°", "delta_e_kcal_per_mol": 0.00}
{"conformer": "2", "shape": "O1-C2-C3-C4 1°; C3-C4-C5-C6 3°; O1-C2-O12-C13 1°; C2-O12-C13-C14 -179°; O12-C13-C14-F15 175°", "delta_e_kcal_per_mol": 0.51}
{"conformer": "3", "shape": "O1-C2-C3-C4 -176°; C3-C4-C5-C6 -173°; O1-C2-O12-C13 -2°; C2-O12-C13-C14 80°; O12-C13-C14-F15 62°", "delta_e_kcal_per_mol": 0.61}
{"conformer": "4", "shape": "O1-C2-C3-C4 -176°; C3-C4-C5-C6 0°; O1-C2-O12-C13 2°; C2-O12-C13-C14 -179°; O12-C13-C14-F15 176°", "delta_e_kcal_per_mol": 1.11}

O=C(/C=C\c1ccc(Cl)cc1)OCC(F)F

{"conformer": "1", "shape": "O1-C2-C3-C4 -2°; C3-C4-C5-C6 -158°; O1-C2-O12-C13 -2°; C2-O12-C13-C14 80°; O12-C13-C14-F15 -180°", "delta_e_kcal_per_mol": 0.00}
{"conformer": "2", "shape": "O1-C2-C3-C4 -2°; C3-C4-C5-C6 -177°; O1-C2-O12-C13 -1°; C2-O12-C13-C14 -179°; O12-C13-C14-F15 68°", "delta_e_kcal_per_mol": 0.29}
{"conformer": "3", "shape": "O1-C2-C3-C4 -170°; C3-C4-C5-C6 45°; O1-C2-O12-C13 2°; C2-O12-C13-C14 162°; O12-C13-C14-F15 -71°", "delta_e_kcal_per_mol": 0.76}

CN(CCO)C(=O)CF

{"conformer": "1", "shape": "C1-N2-C3-C4 86°; N2-C3-C4-O5 58°; C3-C4-O5-H17 16°; C1-N2-C6-O7 -167°; N2-C6-C8-F9 44°; hydrogen bond O5-H···O7 1.98 Å", "delta_e_kcal_per_mol": 0.00}
{"conformer": "2", "shape": "C1-N2-C3-C4 93°; N2-C3-C4-O5 -66°; C3-C4-O5-H17 173°; C1-N2-C6-O7 -172°; N2-C6-C8-F9 46°", "delta_e_kcal_per_mol": 1.30}
{"conformer": "3", "shape": "C1-N2-C3-C4 -101°; N2-C3-C4-O5 -79°; C3-C4-O5-H17 23°; C1-N2-C6-O7 179°; N2-C6-C8-F9 58°; hydrogen bond O5-H···O7 1.89 Å", "delta_e_kcal_per_mol": 1.33}
{"conformer": "4", "shape": "C1-N2-C3-C4 -63°; N2-C3-C4-O5 -51°; C3-C4-O5-H17 -46°; C1-N2-C6-O7 -8°; N2-C6-C8-F9 -57°", "delta_e_kcal_per_mol": 1.74}
{"conformer": "5", "shape": "C1-N2-C3-C4 -90°; N2-C3-C4-O5 179°; C3-C4-O5-H17 73°; C1-N2-C6-O7 179°; N2-C6-C8-F9 54°", "delta_e_kcal_per_mol": 2.80}

19
CN(CCO)C(=O)CF conformer 1, 0.00 kcal/mol
C 1.0271 -0.6704 -1.1638
N 0.3681 -0.2305 0.0518
C 0.8036 1.0445 0.6061
C 0.0857 2.2357 -0.0013
O -1.3134 2.1733 0.1622
C -0.6779 -0.8479 0.6323
O -1.3464 -0.3309 1.5253
C -1.0597 -2.2384 0.1604
F 0.0414 -3.0619 -0.0050
H 1.0579 0.1584 -1.8703
H 0.4915 -1.4919 -1.6223
H 2.0459 -0.9962 -0.9545
H 0.6277 1.0179 1.6803
H 1.8769 1.1340 0.4328
H 0.2918 2.2954 -1.0729
H 0.4887 3.1426 0.4608
H -1.5105 1.5178 0.8439
H -1.7030 -2.6657 0.9226
H -1.5953 -2.1857 -0.7884

19
CN(CCO)C(=O)CF conformer 2, 1.30 kcal/mol
C 0.3146 -0.5773 1.4805
N 0.2912 0.2243 0.2670
C 1.1285 -0.2034 -0.8420
C 0.3954 -1.0871 -1.8249
O 0.0613 -2.3011 -1.1602
C -0.4824 1.3123 0.0698
O -0.5729 1.8754 -1.0149
C -1.2874 1.8501 1.2406
F -0.5385 1.9332 2.4038
H 1.1852 -0.3409 2.0926
H 0.3401 -1.6251 1.1950
H -0.5764 -0.4022 2.0726
H 1.4819 0.6822 -1.3665
H 1.9823 -0.7405 -0.4292
H 1.0466 -1.2806 -2.6819
H -0.4991 -0.5677 -2.1715
H -0.5032 -2.8175 -1.7360
H -2.1539 1.2173 1.4376
H -1.6132 2.8486 0.9675

19
CN(CCO)C(=O)CF conformer 3, 1.33 kcal/mol
C -1.4608 -0.1448 -0.9888
N -0.3556 -0.2776 -0.0574
C -0.5906 0.2012 1.3056
C -0.0018 1.5732 1.5888
O 1.3825 1.5470 1.8488
C 0.8479 -0.7996 -0.3564
O 1.7598 -0.8720 0.4652
C 1.0822 -1.3514 -1.7539
F 0.8629 -0.3858 -2.7237
H -1.7025 0.9076 -1.1392
H -2.3383 -0.6503 -0.5865
H -1.2137 -0.5713 -1.9519
H -1.6713 0.2360 1.4392
H -0.1762 -0.5225 2.0073
H -0.4936 1.9840 2.4724
H -0.2255 2.2374 0.7456
H 1.7456 0.7452 1.4499
H 0.4275 -2.1983 -1.9616
H 2.1214 -1.6581 -1.8033

19
CN(CCO)C(=O)CF conformer 4, 1.74 kcal/mol
C 0.0109 1.9572 -0.4652
N -0.1723 0.5184 -0.5335
C -0.9905 -0.0831 0.4996
C -0.3963 0.0756 1.8956
O 0.9527 -0.3206 1.9751
C 0.6013 -0.1726 -1.4047
O 1.3367 0.3661 -2.2179
C 0.4949 -1.6924 -1.4293
F 0.7618 -2.2731 -0.1869
H -0.9292 2.4164 -0.1639
H 0.7860 2.2192 0.2562
H 0.3042 2.3218 -1.4433
H -1.1365 -1.1359 0.2784
H -1.9755 0.3915 0.4876
H -0.4191 1.1225 2.1951
H -1.0253 -0.4819 2.5970
H 1.0524 -1.1636 1.5249
H -0.4991 -2.0166 -1.7366
H 1.2429 -2.0488 -2.1282